Bonds broken and formed (calculated, gas phase, 298.15 K, bond dissociation enthalpies in kcal/mol, ±0.4 kcal/mol):

CC(=O)C=O + OO (hydrogen peroxide) -> O=CO (formic acid) + CC(=O)O (acetic acid)
Broken: C-C in CC(=O)C=O 72.4, O-O in OO (hydrogen peroxide) 50.1
Formed: C-O in O=CO (formic acid) 109.2, C-O in CC(=O)O (acetic acid) 109.3
ΔH = 122.5 - 218.5 = -96.0 kcal/mol